**Calculated conformers (gas phase, atoms numbered as in the SMILES, hydrogens last, ±0.4 kJ/mol)**

C#C[C@H](CN)OC(C)=O

{"conformer": "1", "shape": "C2-C3-C4-N5 -58°; C3-C4-N5-H14 60°; C2-C3-O6-C7 -80°; C3-O6-C7-C8 177°", "relative_energy_kj_per_mol": 0.0}
{"conformer": "2", "shape": "C2-C3-C4-N5 -57°; C3-C4-N5-H14 59°; C2-C3-O6-C7 -151°; C3-O6-C7-C8 179°", "relative_energy_kj_per_mol": 0.4}
{"conformer": "3", "shape": "C2-C3-C4-N5 62°; C3-C4-N5-H14 62°; C2-C3-O6-C7 -153°; C3-O6-C7-C8 180°", "relative_energy_kj_per_mol": 1.4}
{"conformer": "4", "shape": "C2-C3-C4-N5 176°; C3-C4-N5-H14 70°; C2-C3-O6-C7 -80°; C3-O6-C7-C8 179°", "relative_energy_kj_per_mol": 2.2}
{"conformer": "5", "shape": "C2-C3-C4-N5 -175°; C3-C4-N5-H14 179°; C2-C3-O6-C7 -143°; C3-O6-C7-C8 -172°", "relative_energy_kj_per_mol": 4.2}

N#CCC(=O)/C=C\CC1CC1

{"conformer": "1", "shape": "C2-C3-C4-O5 142°; C3-C4-C6-C7 166°; C6-C7-C8-C9 110°; C7-C8-C9-C10 -154°", "relative_energy_kj_per_mol": 0.0}
{"conformer": "2", "shape": "C2-C3-C4-O5 -135°; C3-C4-C6-C7 166°; C6-C7-C8-C9 108°; C7-C8-C9-C10 -83°", "relative_energy_kj_per_mol": 0.2}
{"conformer": "3", "shape": "C2-C3-C4-O5 -143°; C3-C4-C6-C7 -168°; C6-C7-C8-C9 140°; C7-C8-C9-C10 80°", "relative_energy_kj_per_mol": 0.7}
{"conformer": "4", "shape": "C2-C3-C4-O5 -139°; C3-C4-C6-C7 -168°; C6-C7-C8-C9 -96°; C7-C8-C9-C10 -80°", "relative_energy_kj_per_mol": 0.9}
{"conformer": "5", "shape": "C2-C3-C4-O5 -139°; C3-C4-C6-C7 -171°; C6-C7-C8-C9 127°; C7-C8-C9-C10 -154°", "relative_energy_kj_per_mol": 1.3}

CC(=O)ON1CCN(OC(C)=O)CC1

{"conformer": "1", "shape": "C1-C2-O4-N5 180°; C2-O4-N5-C6 -122°; C7-N8-O9-C10 -123°; N8-O9-C10-C11 -180°; O4 on N5 equatorial; O9 on N8 equatorial", "relative_energy_kj_per_mol": 0.0}
{"conformer": "2", "shape": "C1-C2-O4-N5 1°; C2-O4-N5-C6 -118°; C7-N8-O9-C10 -158°; N8-O9-C10-C11 175°; O4 on N5 equatorial; O9 on N8 equatorial", "relative_energy_kj_per_mol": 0.7}
{"conformer": "3", "shape": "C1-C2-O4-N5 0°; C2-O4-N5-C6 122°; C7-N8-O9-C10 121°; N8-O9-C10-C11 0°; O4 on N5 equatorial; O9 on N8 equatorial", "relative_energy_kj_per_mol": 8.6}
{"conformer": "4", "shape": "C1-C2-O4-N5 -180°; C2-O4-N5-C6 -63°; C7-N8-O9-C10 121°; N8-O9-C10-C11 180°; O4 on N5 equatorial; O9 on N8 equatorial", "relative_energy_kj_per_mol": 10.9}
{"conformer": "5", "shape": "C1-C2-O4-N5 0°; C2-O4-N5-C6 -122°; C7-N8-O9-C10 63°; N8-O9-C10-C11 180°; O4 on N5 equatorial; O9 on N8 equatorial", "relative_energy_kj_per_mol": 12.8}

OCN1CCC(F)CC1

{"conformer": "1", "shape": "H10-O1-C2-N3 -53°; O1-C2-N3-C4 167°; C2 on N3 equatorial; F7 on C6 axial", "relative_energy_kj_per_mol": 0.0}
{"conformer": "2", "shape": "H10-O1-C2-N3 -179°; O1-C2-N3-C4 64°; C2 on N3 equatorial; F7 on C6 equatorial", "relative_energy_kj_per_mol": 3.8}
{"conformer": "3", "shape": "H10-O1-C2-N3 152°; O1-C2-N3-C4 166°; C2 on N3 equatorial; F7 on C6 axial", "relative_energy_kj_per_mol": 12.1}
{"conformer": "4", "shape": "H10-O1-C2-N3 -76°; O1-C2-N3-C4 -63°", "relative_energy_kj_per_mol": 26.6}
{"conformer": "5", "shape": "H10-O1-C2-N3 -80°; O1-C2-N3-C4 71°", "relative_energy_kj_per_mol": 29.4}

C(=C/[C@H]1CCNC1)/c1cncc2ccccc12

{"conformer": "1", "shape": "C1-C2-C3-C4 110°; C2-C1-C8-C9 -50°", "relative_energy_kj_per_mol": 0.0}
{"conformer": "2", "shape": "C1-C2-C3-C4 127°; C2-C1-C8-C9 54°", "relative_energy_kj_per_mol": 1.8}
{"conformer": "3", "shape": "C1-C2-C3-C4 127°; C2-C1-C8-C9 117°", "relative_energy_kj_per_mol": 2.2}
{"conformer": "4", "shape": "C1-C2-C3-C4 119°; C2-C1-C8-C9 117°", "relative_energy_kj_per_mol": 2.6}
{"conformer": "5", "shape": "C1-C2-C3-C4 121°; C2-C1-C8-C9 -89°", "relative_energy_kj_per_mol": 3.9}

C(=C\[C@H]1CCNC1)/c1cncc2ccccc12

{"conformer": "1", "shape": "C1-C2-C3-C4 123°; C2-C1-C8-C9 39°", "relative_energy_kj_per_mol": 0.0}
{"conformer": "2", "shape": "C1-C2-C3-C4 125°; C2-C1-C8-C9 41°", "relative_energy_kj_per_mol": 0.1}
{"conformer": "3", "shape": "C1-C2-C3-C4 121°; C2-C1-C8-C9 -39°", "relative_energy_kj_per_mol": 1.0}
{"conformer": "4", "shape": "C1-C2-C3-C4 10°; C2-C1-C8-C9 40°", "relative_energy_kj_per_mol": 5.4}
{"conformer": "5", "shape": "C1-C2-C3-C4 6°; C2-C1-C8-C9 40°", "relative_energy_kj_per_mol": 5.9}